Bond lengths and angles (calculated, gas phase, atoms numbered as in the SMILES, hydrogens last)

**CP(C)CC(=O)/C=C\CC(=O)O**

bond: length (Å)
C1-P2: 1.831
P2-C3: 1.838
P2-C4: 1.872
C4-C5: 1.492
C5=O6: 1.229
C5-C7: 1.478
C7=C8: 1.342
C8-C9: 1.498
C9-C10: 1.528
C10=O11: 1.200
C10-O12: 1.334

angle: value (degrees)
C1-P2-C3: 99.3
C1-P2-C4: 100.4
C3-P2-C4: 102.2
P2-C4-C5: 113.7
C4-C5-O6: 120.7
C4-C5-C7: 117.3
O6-C5-C7: 122.0
C5-C7-C8: 124.9
C7-C8-C9: 127.1
C8-C9-C10: 110.6
C9-C10-O11: 122.9
C9-C10-O12: 114.8
O11-C10-O12: 122.3

**CS/C=C/c1cccc(O)c1**

bond: length (Å)
C1-S2: 1.802
S2-C3: 1.744
C3=C4: 1.341
C4-C5: 1.465
C5:C6: 1.399
C6:C7: 1.388
C7:C8: 1.389
C8:C9: 1.392
C9-O10: 1.365
C9:C11: 1.387
C11:C5: 1.397

angle: value (degrees)
C1-S2-C3: 99.7
S2-C3-C4: 122.7
C3-C4-C5: 125.3
C4-C5-C6: 118.7
C4-C5-C11: 122.4
C6-C5-C11: 118.9
C5-C6-C7: 120.4
C6-C7-C8: 120.5
C7-C8-C9: 119.1
C8-C9-O10: 122.2
C8-C9-C11: 120.8
O10-C9-C11: 117.1
C9-C11-C5: 120.2